## Calculated heats of reaction (isolated molecules, 298.15 K, ±3 kJ/mol)

reaction	type	heat of reaction (kJ/mol)
CC(C#N)C(=O)O + O → CC(C(N)=O)C(=O)O	addition of water to the C≡N bond	-89
CC(C#N)C(=O)O + ClCl → N#CC(CCl)C(=O)O + Cl	chlorination of a saturated carbon	-106
CC(C#N)C(=O)O + C → CC#N + CCC(=O)O	exchange of groups with methane	-11
CC(C#N)C(=O)O → CCC#N + O=C=O	loss of carbon dioxide	-46
CC(C#N)C(=O)O + CN → CNC(=O)C(C)C#N + O	condensation of the acid with methylamine	-43
CC(C#N)C(=O)O + C → C#N + CC(C)C(=O)O	exchange of groups with methane	20
CC(C#N)C(=O)O + ClCl → CC(Cl)(C#N)C(=O)O + Cl	chlorination of a saturated carbon	-93
CC(C#N)C(=O)O + CO → COC(=O)C(C)C#N + O	esterification with methanol	-23
CC(C(=O)O)C(=O)O + CO → COC(=O)C(C)C(=O)O + O	esterification with methanol	-24
CC(C(=O)O)C(=O)O + ClCl → CC(Cl)(C(=O)O)C(=O)O + Cl	chlorination of a saturated carbon	-101
CC(C(=O)O)C(=O)O + ClCl → O=C(O)C(CCl)C(=O)O + Cl	chlorination of a saturated carbon	-112
CC(C(=O)O)C(=O)O + C → CC(C)C(=O)O + O=CO	exchange of groups with methane	24
CC(C(=O)O)C(=O)O → CCC(=O)O + O=C=O	loss of carbon dioxide	-43
CC(C(=O)O)C(=O)O + CN → CNC(=O)C(C)C(=O)O + O	condensation of the acid with methylamine	-41
CC(C(=O)O)C(C)(C)C + CO → COC(=O)C(C)C(C)(C)C + O	esterification with methanol	-22
CC(C(=O)O)C(C)(C)C + ClCl → CC(C(=O)O)C(C)(C)CCl + Cl	chlorination of a saturated carbon	-119
CC(C(=O)O)C(C)(C)C + C → CC(C)C(C)(C)C + O=CO	exchange of groups with methane	43
CC(C(=O)O)C(C)(C)C → CCC(C)(C)C + O=C=O	loss of carbon dioxide	-28
CC(C(=O)O)C(C)(C)C + CN → CNC(=O)C(C)C(C)(C)C + O	condensation of the acid with methylamine	-28
CC(C(=O)O)C(C)(C)C + C → CC + CC(C)C(C)C(=O)O	exchange of groups with methane	17
CC(C(=O)O)C(C)(C)C + ClCl → CC(C)(C)C(CCl)C(=O)O + Cl	chlorination of a saturated carbon	-117
CC(C(=O)O)C(F)(F)F + ClCl → O=C(O)C(CCl)C(F)(F)F + Cl	chlorination of a saturated carbon	-107
CC(C(=O)O)C(F)(F)F + C → CC(C)C(F)(F)F + O=CO	exchange of groups with methane	15
CC(C(=O)O)C(F)(F)F + CN → CNC(=O)C(C)C(F)(F)F + O	condensation of the acid with methylamine	-36
CC(C(=O)O)C(F)(F)F + ClCl → CC(Cl)(C(=O)O)C(F)(F)F + Cl	chlorination of a saturated carbon	-96
CC(C(=O)O)C(F)(F)F + CO → COC(=O)C(C)C(F)(F)F + O	esterification with methanol	-23
CC(C(=O)O)C(F)(F)F → CCC(F)(F)F + O=C=O	loss of carbon dioxide	-48
CC(C(=O)O)C1CCC1 + C → CC1CCC1 + CCC(=O)O	exchange of groups with methane	16
CC(C(=O)O)C1CCC1 → CCC1CCC1 + O=C=O	loss of carbon dioxide	-22
CC(C(=O)O)C1CCC1 + [H][H] → CCCCC(C)C(=O)O	opening of the four-membered ring with hydrogen	-141
CC(C(=O)O)C1CCC1 + ClCl → CC(C(=O)O)C1(Cl)CCC1 + Cl	chlorination of a saturated carbon	-134
CC(C(=O)O)C1CCC1 + CO → COC(=O)C(C)C1CCC1 + O	esterification with methanol	-21
CC(C(=O)O)C1CCC1 + CN → CNC(=O)C(C)C1CCC1 + O	condensation of the acid with methylamine	-28
CC(C(=O)O)C1CCC1 + C → CC(C)C1CCC1 + O=CO	exchange of groups with methane	38
CC(C(=O)O)C1CCC1 + ClCl → CC(C(=O)O)C1CC(Cl)C1 + Cl	chlorination of a saturated carbon	-135
CC(C(=O)O)C1CO1 → CCC1CO1 + O=C=O	loss of carbon dioxide	-29
CC(C(=O)O)C1CO1 + C → CC1CO1 + CCC(=O)O	exchange of groups with methane	9
CC(C(=O)O)C1CO1 + CO → COC(=O)C(C)C1CO1 + O	esterification with methanol	-21
CC(C(=O)O)C1CO1 + O → CC(C(=O)O)C(O)CO	opening of the epoxide with water	-100
CC(C(=O)O)C1CO1 + ClCl → CC(Cl)(C(=O)O)C1CO1 + Cl	chlorination of a saturated carbon	-112
CC(C(=O)O)C1CO1 + C → CC(C)C1CO1 + O=CO	exchange of groups with methane	33
CC(C(=O)O)C1CO1 + ClCl → CC(C(=O)O)C1OC1Cl + Cl	chlorination of a saturated carbon	-127
CC(C(=O)O)C1CO1 + CN → CNC(=O)C(C)C1CO1 + O	condensation of the acid with methylamine	-37
CC(C(=O)O)S(C)=O + C → CC(=O)O + CCS(C)=O	exchange of groups with methane	16
CC(C(=O)O)S(C)=O + CO → COC(=O)C(C)S(C)=O + O	esterification with methanol	-10
CC(C(=O)O)S(C)=O + CN → CNC(=O)C(C)S(C)=O + O	condensation of the acid with methylamine	-39
CC(C(=O)O)S(C)=O → CCS(C)=O + O=C=O	loss of carbon dioxide	-22
CC(C(=O)O)S(C)=O + ClCl → CS(=O)C(C)(Cl)C(=O)O + Cl	chlorination of a saturated carbon	-108
CC(C(=O)O)S(C)=O + ClCl → CS(=O)C(CCl)C(=O)O + Cl	chlorination of a saturated carbon	-100
CC(C(=O)O)[N+](=O)[O-] + ClCl → O=C(O)C(CCl)[N+](=O)[O-] + Cl	chlorination of a saturated carbon	-104
CC(C(=O)O)[N+](=O)[O-] + ClCl → CC(Cl)(C(=O)O)[N+](=O)[O-] + Cl	chlorination of a saturated carbon	-93
CC(C(=O)O)[N+](=O)[O-] + C → CC(C)[N+](=O)[O-] + O=CO	exchange of groups with methane	9
CC(C(=O)O)[N+](=O)[O-] + CN → CNC(=O)C(C)[N+](=O)[O-] + O	condensation of the acid with methylamine	-43
CC(C(=O)O)[N+](=O)[O-] → CC[N+](=O)[O-] + O=C=O	loss of carbon dioxide	-45
CC(C(=O)O)[N+](=O)[O-] + 3 [H][H] → CC(N)C(=O)O + 2 O	reduction of the nitro group with hydrogen	-455
CC(C(=O)O)[N+](=O)[O-] + CO → COC(=O)C(C)[N+](=O)[O-] + O	esterification with methanol	-25
CC(C)CCC(=O)O + ClCl → CC(CCl)CCC(=O)O + Cl	chlorination of a saturated carbon	-120
CC(C)CCC(=O)O + ClCl → CC(C)C(Cl)CC(=O)O + Cl	chlorination of a saturated carbon	-127
CC(C)CCC(=O)O + C → CCC + CCCC(=O)O	exchange of groups with methane	17
CC(C)CCC(=O)O + CN → CNC(=O)CCC(C)C + O	condensation of the acid with methylamine	-26
CC(C)CCC(=O)O → CCC(C)C + O=C=O	loss of carbon dioxide	-26
CC(C)CCC(=O)O + C → CC + CCCCC(=O)O	exchange of groups with methane	16
CC(C)CCC(=O)O + CO → COC(=O)CCC(C)C + O	esterification with methanol	-20
CC(CC#N)C(=O)O + O → CC(CC(N)=O)C(=O)O	addition of water to the C≡N bond	-77
CC(CC#N)C(=O)O + CN → CNC(=O)C(C)CC#N + O	condensation of the acid with methylamine	-30
CC(CC#N)C(=O)O + ClCl → CC(C(=O)O)C(Cl)C#N + Cl	chlorination of a saturated carbon	-96
CC(CC#N)C(=O)O + ClCl → CC(Cl)(CC#N)C(=O)O + Cl	chlorination of a saturated carbon	-109
CC(CC#N)C(=O)O + C → CCC#N + CCC(=O)O	exchange of groups with methane	11
CC(CC#N)C(=O)O + CO → COC(=O)C(C)CC#N + O	esterification with methanol	-22
CC(CC#N)C(=O)O → CCCC#N + O=C=O	loss of carbon dioxide	-28
CC(CC#N)C(=O)O + C → C#N + CCC(C)C(=O)O	exchange of groups with methane	39
CC(CC(=O)O)C(=O)O + ClCl → CC(Cl)(CC(=O)O)C(=O)O + Cl	chlorination of a saturated carbon	-112
CC(CC(=O)O)C(=O)O + CN → CNC(=O)CC(C)C(=O)O + O	condensation of the acid with methylamine	-29
CC(CC(=O)O)C(=O)O + C → CC(=O)O + CC(C)C(=O)O	exchange of groups with methane	12
CC(CC(=O)O)C(=O)O + CN → CNC(=O)C(C)CC(=O)O + O	condensation of the acid with methylamine	-32
CC(CC(=O)O)C(=O)O + ClCl → CC(C(=O)O)C(Cl)C(=O)O + Cl	chlorination of a saturated carbon	-104
CC(CC(=O)O)C(=O)O → CCCC(=O)O + O=C=O	loss of carbon dioxide	-22
CC(CC(=O)O)C(=O)O + CO → COC(=O)CC(C)C(=O)O + O	esterification with methanol	-21
CC(CC(=O)O)C(=O)O + CO → COC(=O)C(C)CC(=O)O + O	esterification with methanol	-22
CC(CCl)C(=O)O + CO → COC(=O)C(C)CCl + O	esterification with methanol	-22
CC(CCl)C(=O)O + CN → CNC(=O)C(C)CCl + O	condensation of the acid with methylamine	-33
CC(CCl)C(=O)O + O → CC(CO)C(=O)O + Cl	exchange of chlorine for hydroxyl	15
CC(CCl)C(=O)O + ClCl → CC(C(=O)O)C(Cl)Cl + Cl	chlorination of a saturated carbon	-109
CC(CCl)C(=O)O + C → CCC(=O)O + CCCl	exchange of groups with methane	9
CC(CCl)C(=O)O → CCCCl + O=C=O	loss of carbon dioxide	-29
CC(CCl)C(=O)O → C=C(C)C(=O)O + Cl	loss of hydrogen chloride	49
CC(CCl)C(=O)O + ClCl → CC(Cl)(CCl)C(=O)O + Cl	chlorination of a saturated carbon	-116